# Dissociation curves, calculated (isolated molecules, molecules kept rigid in the shapes that they have in contact, zero with the same shapes far apart, ±0.4 kJ/mol)

## O[C@@H](F)CCF and uracil, O=c1cc[nH]c(=O)[nH]1, H···O

distance (Å): interaction energy (kJ/mol)
1.38: -15.4
1.58: -47.8
1.78: -54.7
1.98: -51.0
2.18: -43.8
2.48: -32.7
2.78: -23.6
3.28: -13.8
3.78: -8.4
4.78: -3.6
5.78: -1.8
7.78: -0.8

## SC1CCCC1 and hydrogen sulfide, S, S···S

3.56: -7.5
3.76: -12.6
3.96: -13.8
4.16: -13.1
4.36: -11.6
4.66: -9.1
4.96: -6.9
5.46: -4.2
5.96: -2.6
6.96: -1.1
7.96: -0.5
9.96: -0.2